Geometry (computed, gas phase, Å, at the energy minimum)

**CO[C@H]1CC[C@H](Cc2nn[nH]n2)[C@@H]1[C@H](O)c1cccnn1, C13H18N6O2**

Rotational constants (GHz): 0.337, 0.261, 0.160

39
CO[C@H]1CC[C@H](Cc2nn[nH]n2)[C@@H]1[C@H](O)c1cccnn1 C13H18N6O2
H -1.973 -0.299 -0.899
H -0.017 -4.030 3.151
H -2.629 -0.820 1.572
H 3.791 -0.582 0.117
O 1.952 -2.246 -0.096
H 0.197 1.621 0.083
N 2.447 1.427 -2.866
N 1.690 0.506 -2.267
N -1.793 3.048 -1.067
H -1.062 -2.085 0.419
N -2.835 3.805 -1.294
O 0.142 -2.338 2.054
H -4.761 3.300 -1.726
H -1.510 -3.074 3.073
C -1.335 0.582 -0.986
C 4.233 0.962 -1.332
C -0.645 -3.424 2.506
H 4.230 2.404 -2.946
H -0.606 1.294 2.316
C 3.450 0.016 -0.714
N -3.513 1.692 -1.458
H -2.109 1.516 1.437
C 2.163 -0.171 -1.223
C 1.204 -1.147 -0.591
C 3.675 1.647 -2.410
H 0.516 -1.482 -1.373
H -1.579 -0.752 2.980
C 0.411 -0.500 0.542
C -0.432 0.746 0.242
H -0.994 -4.028 1.664
C -2.218 1.764 -1.174
C -1.620 -0.580 1.905
H -0.713 0.461 -1.875
N -3.831 2.976 -1.523
C -0.581 -1.468 1.190
H 5.243 1.171 -1.010
C -1.241 0.866 1.540
H 1.130 -0.227 1.324
H 1.522 -2.552 0.713

**CO[C@H]1CC[C@@H](Cc2nn[nH]n2)[C@H]1[C@H](O)c1cccnn1, C13H18N6O2**

Rotational constants (GHz): 0.677, 0.166, 0.149

39
CO[C@H]1CC[C@@H](Cc2nn[nH]n2)[C@H]1[C@H](O)c1cccnn1 C13H18N6O2
C 2.198 0.474 -0.280
H -0.121 1.702 -0.425
C -1.619 -1.376 -2.161
C -4.109 1.842 0.041
C -4.418 2.110 1.376
N 5.566 -0.666 0.037
H -1.899 -1.100 0.340
N 4.145 -0.285 -1.634
H -4.886 1.816 -0.708
H -1.327 -2.427 -2.197
H 2.222 1.496 0.099
H 1.929 -0.358 1.657
H -1.539 -0.956 -3.160
H -2.449 1.399 -1.269
C -0.846 -1.032 0.041
C -0.077 -2.324 0.293
H -2.660 -1.315 -1.825
C -2.788 1.621 -0.268
H -0.164 2.373 2.262
N -2.230 1.961 2.033
N -3.510 2.170 2.343
H -0.339 -0.202 1.916
C 1.387 -1.889 0.201
H 1.716 -1.933 -0.838
N 5.354 -0.679 -1.263
C -0.063 -0.021 0.873
O 0.359 2.285 1.455
C 3.593 -0.009 -0.458
N 4.450 -0.241 0.569
C 1.427 -0.421 0.694
H 1.715 0.476 -1.257
H -0.319 -2.672 1.299
H 2.048 -2.534 0.777
H -0.335 -3.123 -0.400
C -0.391 1.446 0.598
H -5.435 2.289 1.694
O -0.777 -0.620 -1.321
C -1.870 1.692 0.783
H 6.059 -0.970 -1.917

**CO[C@H]1CC[C@](Cl)(C(C)=O)C1, C8H13ClO2**

Rotational constants (GHz): 1.514, 0.649, 0.579

24
CO[C@H]1CC[C@](Cl)(C(C)=O)C1 C8H13ClO2
O 0.974 -0.204 -2.309
H -1.384 1.163 -0.750
H 0.294 -1.953 0.304
H -0.751 -1.002 -1.537
H 1.798 -1.608 -0.549
H -0.541 -0.269 -3.719
C 0.907 -1.157 -0.120
H 2.037 0.540 0.627
C -0.068 0.727 0.926
H -0.078 1.362 -3.188
H -0.569 -1.378 3.127
C -1.023 -0.386 3.081
C 0.111 -0.415 -1.207
O -2.182 -0.372 1.007
Cl 0.120 2.298 1.773
H 1.452 -0.506 1.924
C -1.205 -0.025 1.630
C -0.344 0.912 -0.559
C 0.300 0.361 -3.412
H -0.378 0.313 3.605
H 0.298 1.711 -0.927
H -1.997 -0.438 3.557
H 1.016 0.427 -4.226
C 1.214 -0.102 0.942

**CO[C@H]1CC[C@H](Cl)[C@H](C(N)=O)[C@@H](S(C)(=O)=O)CC1, C11H20ClNO4S**

Rotational constants (GHz): 0.422, 0.301, 0.217

38
CO[C@H]1CC[C@H](Cl)[C@H](C(N)=O)[C@@H](S(C)(=O)=O)CC1 C11H20ClNO4S
H 1.939 -0.967 2.148
H 4.186 -1.281 2.006
S -0.651 -0.727 -2.416
H -0.645 1.040 3.295
H -0.291 1.251 -0.328
C -1.202 0.683 -0.129
H 1.023 1.788 1.241
H -2.898 3.155 -1.603
H -0.376 -0.529 2.614
O 0.377 -1.694 -2.688
C -2.340 1.363 -0.887
N -2.212 2.714 -1.014
H -1.911 -1.291 -4.253
H -1.774 1.887 1.511
H 1.493 0.050 -0.685
H 1.570 1.344 2.832
O -0.441 0.644 -2.807
C 0.144 -1.496 0.072
H 5.188 0.012 1.313
H -1.934 -1.298 -0.509
C 1.489 -0.747 0.062
C 1.917 -0.156 1.403
H -0.170 -1.730 1.088
Cl -2.936 -0.094 1.860
C 4.256 -0.535 1.207
H -1.286 3.101 -1.049
C -1.484 0.846 1.375
H 2.259 -1.447 -0.257
C -2.126 -1.312 -3.186
C -0.365 0.532 2.372
H 4.260 -1.049 0.244
O -3.325 0.759 -1.261
H 0.262 -2.450 -0.435
C 1.044 0.963 1.957
O 3.214 0.411 1.308
H -2.302 -2.333 -2.859
H -2.952 -0.657 -2.928
C -0.997 -0.749 -0.617

**CO[C@H]1CC[C@H](Cl)[C@@H](C(N)=O)[C@H](S(C)(=O)=O)CC1, C11H20ClNO4S**

Rotational constants (GHz): 0.429, 0.329, 0.243

38
CO[C@H]1CC[C@H](Cl)[C@@H](C(N)=O)[C@H](S(C)(=O)=O)CC1 C11H20ClNO4S
C -0.507 0.694 0.585
H 0.446 2.489 -2.258
H -1.394 -0.326 -2.316
H -2.016 -2.338 3.165
H -1.410 1.274 -1.288
C 1.492 0.694 -1.810
H 1.467 -1.091 -2.965
H -0.980 2.613 -0.271
C -0.493 -1.537 -0.774
C 0.759 -0.303 -2.700
H 3.525 -1.032 0.104
H 2.337 1.078 -2.398
H 0.510 -1.825 -0.478
H 0.537 0.592 0.880
O 0.135 -1.950 1.978
S -1.299 1.522 1.998
H -2.920 -1.272 2.144
C 3.121 -0.766 -0.868
O 2.024 0.090 -0.636
O -2.670 1.086 2.075
O -1.024 2.929 1.903
C 0.674 1.896 -1.369
C -1.123 -0.705 0.362
C -0.964 -1.555 1.627
C -0.527 -0.973 -2.197
N -2.100 -1.831 2.302
Cl -1.425 -3.095 -0.801
H 3.892 -0.258 -1.456
H 2.830 -1.683 -1.387
H -0.483 -0.114 3.537
C -0.635 1.642 -0.622
C -0.427 0.963 3.431
H -0.917 1.465 4.263
H 1.320 2.508 -0.738
H 0.526 0.208 -3.638
H -0.705 -1.815 -2.864
H 0.604 1.293 3.346
H -2.182 -0.569 0.133

**CO[C@H]1CC[C@@H](Cl)[C@H](C(N)=O)[C@H](S(C)(=O)=O)CC1, C11H20ClNO4S**

Rotational constants (GHz): 0.405, 0.294, 0.265

38
CO[C@H]1CC[C@@H](Cl)[C@H](C(N)=O)[C@H](S(C)(=O)=O)CC1 C11H20ClNO4S
H -1.895 -1.623 3.341
C 1.058 2.156 -1.217
Cl 2.887 -0.244 1.510
H 2.507 1.986 0.947
H -2.540 0.866 -0.379
C 1.860 1.115 0.915
C -0.828 -0.214 -1.005
H 2.524 0.656 -1.022
H -0.454 0.127 3.214
C 0.678 -0.403 -0.802
O 0.966 3.191 -0.575
O 1.047 -0.643 -3.412
H 0.638 -3.338 -1.207
C -1.511 0.748 -0.038
H 0.876 -1.077 0.033
H -0.537 -2.697 -2.409
N 0.782 2.090 -2.534
H 0.196 2.244 1.587
H -1.001 0.146 -2.019
C 1.548 0.856 -0.567
C -0.243 0.181 2.147
C -1.580 0.292 1.410
H -3.341 -2.238 2.524
C 0.726 1.346 1.909
O 2.755 -1.593 -1.894
S 1.378 -1.325 -2.181
H -1.316 -1.184 -0.914
C 0.510 -2.861 -2.175
O -2.264 -0.954 1.402
H 0.528 2.947 -2.992
H -3.317 -0.574 3.145
C -2.719 -1.361 2.674
H -1.059 1.737 -0.082
H -2.200 1.025 1.945
H 1.213 1.599 2.850
H 0.985 -3.454 -2.954
H 0.228 -0.770 1.898
H 0.914 1.245 -3.071